# Conformers, calculated (isolated molecules, atoms numbered as in the SMILES, hydrogens last, ±0.4 kJ/mol)

## CC(=O)OC[C@@](N)(C#N)P(C)C

{"conformer": "1", "shape": "C1-C2-O4-C5 -175°; C2-O4-C5-C6 106°; O4-C5-C6-N7 55°; C5-C6-N7-H18 -54°; C5-C6-P10-C11 -169°", "relative_energy_kj_per_mol": 0.0}
{"conformer": "2", "shape": "C1-C2-O4-C5 179°; C2-O4-C5-C6 -176°; O4-C5-C6-N7 -56°; C5-C6-N7-H18 -63°; C5-C6-P10-C11 -166°", "relative_energy_kj_per_mol": 2.2}
{"conformer": "3", "shape": "C1-C2-O4-C5 179°; C2-O4-C5-C6 -176°; O4-C5-C6-N7 -62°; C5-C6-N7-H18 179°; C5-C6-P10-C11 -61°", "relative_energy_kj_per_mol": 4.7}
{"conformer": "4", "shape": "C1-C2-O4-C5 -179°; C2-O4-C5-C6 -98°; O4-C5-C6-N7 67°; C5-C6-N7-H18 49°; C5-C6-P10-C11 -57°", "relative_energy_kj_per_mol": 4.9}
{"conformer": "5", "shape": "C1-C2-O4-C5 -178°; C2-O4-C5-C6 174°; O4-C5-C6-N7 -176°; C5-C6-N7-H18 57°; C5-C6-P10-C11 -73°", "relative_energy_kj_per_mol": 7.3}

## COC(=O)c1ncco1

{"conformer": "1", "shape": "C1-O2-C3-O4 0°; O2-C3-C5-N6 0°", "relative_energy_kj_per_mol": 0.0}
{"conformer": "2", "shape": "C1-O2-C3-O4 -171°; O2-C3-C5-N6 18°", "relative_energy_kj_per_mol": 28.6}

## CC(=O)NC(=O)CC(=O)C(N)=O

{"conformer": "1", "shape": "C1-C2-N4-C5 -178°; C2-N4-C5-O6 178°; N4-C5-C7-C8 64°; C5-C7-C8-O9 24°; C7-C8-C10-N11 177°", "relative_energy_kj_per_mol": 0.0}
{"conformer": "2", "shape": "C1-C2-N4-C5 -1°; C2-N4-C5-O6 3°; N4-C5-C7-C8 147°; C5-C7-C8-O9 122°; C7-C8-C10-N11 175°", "relative_energy_kj_per_mol": 4.6}
{"conformer": "3", "shape": "C1-C2-N4-C5 -176°; C2-N4-C5-O6 -176°; N4-C5-C7-C8 162°; C5-C7-C8-O9 116°; C7-C8-C10-N11 174°", "relative_energy_kj_per_mol": 4.8}
{"conformer": "4", "shape": "C1-C2-N4-C5 175°; C2-N4-C5-O6 175°; N4-C5-C7-C8 -160°; C5-C7-C8-O9 -117°; C7-C8-C10-N11 -174°", "relative_energy_kj_per_mol": 4.9}
{"conformer": "5", "shape": "C1-C2-N4-C5 -3°; C2-N4-C5-O6 0°; N4-C5-C7-C8 22°; C5-C7-C8-O9 -20°; C7-C8-C10-N11 179°; hydrogen bond N4-H···O9 1.95 Å", "relative_energy_kj_per_mol": 7.0}